# Geometry (computed, isolated molecules, Å, at the energy minimum)

25
C10H11NO2S
H 4.556 0.747 -2.174
H 3.002 2.478 -1.361
C -4.507 0.649 1.638
H -0.912 1.057 0.079
C 3.353 -0.890 -1.466
H 1.927 -2.284 -0.628
H -4.958 -0.249 1.216
C 0.064 -0.754 0.338
N -0.922 0.154 0.523
H 3.876 -3.153 -1.590
H -5.152 1.504 1.465
S 4.509 -2.076 -2.065
C 1.299 -0.271 -0.359
O -0.049 -1.908 0.723
H -2.036 -0.515 2.167
C -2.165 -0.241 1.117
C 3.643 0.461 -1.669
H -2.577 -1.126 0.624
C 1.593 1.077 -0.557
H -4.393 0.481 2.709
H 0.939 1.853 -0.187
O -2.873 1.930 0.462
C 2.181 -1.250 -0.809
C -3.162 0.892 1.017
C 2.765 1.434 -1.213
SMILES: CC(=O)CNC(=O)c1cccc(S)c1

26
C10H10N2O4
O -1.707 1.289 1.197
H -4.101 -0.643 -3.207
O 3.832 -0.400 -1.148
C 2.119 1.273 2.880
H -2.803 0.696 -1.366
H -0.409 -0.739 -0.849
C 1.667 0.314 0.297
C 0.827 1.196 2.377
C 3.199 0.876 2.100
C -0.829 0.664 0.622
H 4.215 0.928 2.458
O 5.200 0.082 0.462
C -2.427 -0.241 -0.949
C -3.797 -1.544 -2.675
H -3.725 -2.374 -3.371
H -0.023 1.513 2.962
H -3.113 -0.509 -0.140
C 2.946 0.407 0.822
C -2.469 -1.315 -2.014
C 0.594 0.709 1.091
N 4.080 -0.002 -0.020
N -1.085 -0.098 -0.465
O -1.473 -1.941 -2.302
H 2.290 1.648 3.878
H -4.560 -1.750 -1.925
H 1.548 -0.039 -0.716
SMILES: CC(=O)CNC(=O)c1cccc([N+](=O)[O-])c1

27
C11H11N3O2
H -0.959 -0.702 3.084
N 0.873 -1.425 2.483
H -2.652 0.159 -3.499
C -0.558 -1.351 2.313
H 3.430 -3.206 2.167
C -1.393 1.871 -3.241
H -2.315 -0.669 -1.205
C 0.064 3.786 -2.783
C -0.385 2.116 -1.052
N 0.584 4.757 -3.138
H 1.342 -0.633 2.885
C 3.077 -2.235 1.828
O -0.351 1.259 1.620
C -0.579 2.578 -2.352
H -0.972 -2.349 2.411
C 1.578 -2.291 1.703
C -2.011 0.702 -2.821
C -1.810 0.231 -1.527
H -1.538 2.243 -4.244
H 3.415 -1.469 2.522
O 1.011 -3.076 0.959
C -0.993 0.933 -0.643
H 3.502 -2.050 0.845
N -0.958 -0.836 1.022
H -0.902 -1.490 0.259
H 0.231 2.662 -0.353
C -0.733 0.483 0.760
SMILES: CC(=O)NCNC(=O)c1cccc(C#N)c1

29
C11H12N2O4
C 0.124 0.480 -1.236
H -0.727 -1.977 -0.212
H 3.141 -0.816 -1.356
H 1.145 -0.953 -0.189
C -2.181 1.078 -0.565
H 3.504 2.185 2.285
H 5.005 2.124 1.369
C 3.434 0.963 0.552
C -3.684 -0.489 0.477
C 3.922 2.186 1.283
O 0.242 1.482 -1.926
O 3.418 -0.144 1.065
H -4.645 -0.727 0.907
C -2.926 -2.853 0.893
C -1.188 0.099 -0.626
C -1.453 -1.179 -0.147
H 2.402 0.320 -2.510
C -2.699 -1.471 0.405
H 3.663 3.112 0.774
C -3.420 0.786 -0.013
H 2.819 2.077 -1.057
N 3.048 1.151 -0.742
N 1.173 -0.353 -0.996
H -4.184 1.549 0.033
C 2.482 0.038 -1.466
O -4.155 -3.029 1.420
H -4.191 -3.952 1.701
O -2.113 -3.741 0.838
H -1.958 2.058 -0.960
SMILES: CC(=O)NCNC(=O)c1cccc(C(=O)O)c1